Conformers of NC(=O)/C=C(\[SiH3])C1CC1, computed (isolated molecules, atoms numbered as in the SMILES, hydrogens last, ±0.1 kcal/mol)

{"conformer": "1", "shape": "H10-N1-C2-O3 -3°; N1-C2-C4-C5 -180°; C4-C5-C7-C8 12°", "relative_energy_kcal_per_mol": 0.00}
{"conformer": "2", "shape": "H10-N1-C2-O3 -8°; N1-C2-C4-C5 40°; C4-C5-C7-C8 96°", "relative_energy_kcal_per_mol": 5.00}
{"conformer": "3", "shape": "H10-N1-C2-O3 156°; N1-C2-C4-C5 -39°; C4-C5-C7-C8 90°", "relative_energy_kcal_per_mol": 5.20}